Distorted molecules, calculated forces (eV/Å, ±0.009) and positions (Å). Atoms in the order of the SMILES, hydrogens last

**CSc1ccc(-c2ccc(C#N)cc2)cc1**

Energy above the relaxed shape: 0.672 eV

atom Fx Fy Fz x y z
C1 -0.011 -0.044 0.019 0.144 -5.243 -0.102
S2 -0.037 0.028 -0.045 0.148 -4.435 1.514
C3 -0.099 0.402 -0.161 0.091 -2.739 1.016
C4 -1.153 1.858 -1.207 -0.962 -2.241 0.246
C5 8.270 -3.909 6.322 -1.093 -0.858 -0.185
C6 -2.029 -0.263 -1.191 0.007 -0.021 0.307
C7 0.217 0.087 0.096 -0.038 1.407 -0.069
C8 0.004 0.032 -0.002 -1.254 2.098 -0.102
C9 -0.029 -0.003 -0.011 -1.302 3.438 -0.452
C10 -0.012 0.017 0.010 -0.124 4.112 -0.779
C11 0.006 -0.045 0.007 -0.167 5.499 -1.141
N12 -0.005 0.036 -0.009 -0.200 6.619 -1.433
C13 0.029 -0.002 -0.016 1.096 3.435 -0.752
C14 -0.014 0.046 0.000 1.133 2.095 -0.399
C15 -0.401 -0.234 -0.204 1.047 -0.522 1.090
C16 0.043 -0.034 0.029 1.094 -1.867 1.436
H17 0.005 0.007 0.010 -0.771 -5.031 -0.648
H18 0.002 0.022 0.000 0.200 -6.312 0.091
H19 0.011 0.005 -0.015 1.009 -4.934 -0.681
H20 0.031 -0.238 0.084 -1.755 -2.903 -0.073
H21 -4.807 2.161 -3.688 -1.806 -0.536 -0.730
H22 0.004 0.009 0.007 -2.166 1.587 0.174
H23 0.019 -0.010 0.001 -2.243 3.969 -0.466
H24 0.004 0.005 -0.001 2.003 3.959 -1.014
H25 -0.008 0.005 0.002 2.078 1.570 -0.401
H26 -0.030 0.055 -0.026 1.822 0.144 1.443
H27 -0.010 0.007 -0.008 1.909 -2.248 2.037

**N#C/C=C/C=C/C=C/C(F)(F)F**

Energy above the relaxed shape: 0.374 eV

atom Fx Fy Fz x y z
N1 -0.015 0.000 -0.009 -4.812 0.910 -3.278
C2 0.014 -0.071 -0.066 -4.017 1.028 -2.443
C3 1.020 -4.695 -4.175 -3.046 1.186 -1.411
C4 -0.023 -0.099 -0.131 -1.966 0.387 -1.321
C5 0.032 -0.016 0.015 -0.967 0.524 -0.291
C6 -0.030 0.038 0.027 0.110 -0.282 -0.215
C7 0.003 -0.032 -0.040 1.119 -0.160 0.815
C8 0.010 0.008 0.020 2.184 -0.967 0.881
C9 -0.028 -0.003 0.012 3.224 -0.849 1.941
F10 0.000 -0.011 -0.011 2.971 0.134 2.808
F11 0.003 0.009 -0.001 3.327 -1.986 2.642
F12 0.015 0.001 -0.009 4.431 -0.613 1.410
H13 -1.025 4.861 4.346 -3.195 1.888 -0.785
H14 0.021 -0.010 0.007 -1.830 -0.400 -2.053
H15 0.005 0.010 0.014 -1.103 1.310 0.443
H16 0.005 -0.014 -0.015 0.239 -1.066 -0.952
H17 -0.009 0.021 0.016 0.994 0.619 1.555
H18 0.001 0.002 0.000 2.353 -1.760 0.165

**N#CCOS(=O)(=O)O**

Energy above the relaxed shape: 0.163 eV

atom Fx Fy Fz x y z
N1 0.006 -0.009 -0.001 -0.945 1.489 -1.762
C2 0.101 0.008 -0.009 -0.128 0.719 -1.487
C3 2.201 0.473 -0.975 0.859 -0.263 -1.018
O4 0.064 0.023 -0.078 1.061 -0.154 0.391
S5 -0.001 0.014 0.015 -0.193 -0.456 1.327
O6 -0.018 -0.020 -0.017 -1.047 -1.343 0.623
O7 0.001 0.005 -0.011 0.344 -0.729 2.594
O8 0.015 -0.008 0.027 -0.880 0.946 1.431
H9 0.084 0.015 -0.028 0.521 -1.264 -1.278
H10 -2.440 -0.498 1.100 1.924 -0.042 -1.508
H11 -0.011 0.001 -0.023 -1.416 1.117 0.642